Electron affinities of radicals (computed, gas phase, 298.15 K, from a machine-learned potential, ±0.5 kcal/mol)

radical	anion	electron affinity (kcal/mol)
COC=CO[CH]C(N)=O	COC=CO[CH-]C(N)=O	30.3
COC=COCC([NH])=O	COC=COCC([NH-])=O	72.8